# Bond lengths and angles (calculated, isolated molecules, atoms numbered as in the SMILES, hydrogens last)

## C=C[C@@H](CF)OC/C=C\NC(C)=O

| bond | length (Å) |
| --- | --- |
| C1=C2 | 1.331 |
| C2-C3 | 1.499 |
| C3-C4 | 1.510 |
| C4-F5 | 1.383 |
| C3-O6 | 1.424 |
| O6-C7 | 1.428 |
| C7-C8 | 1.503 |
| C8=C9 | 1.338 |
| C9-N10 | 1.390 |
| N10-C11 | 1.372 |
| C11-C12 | 1.507 |
| C11=O13 | 1.215 |

| angle | value (degrees) |
| --- | --- |
| C1-C2-C3 | 123.1 |
| C2-C3-C4 | 112.0 |
| C2-C3-O6 | 111.5 |
| C4-C3-O6 | 106.6 |
| C3-C4-F5 | 110.8 |
| C3-O6-C7 | 113.5 |
| O6-C7-C8 | 113.7 |
| C7-C8-C9 | 124.5 |
| C8-C9-N10 | 123.7 |
| C9-N10-C11 | 122.3 |
| N10-C11-C12 | 115.0 |
| N10-C11-O13 | 122.5 |
| C12-C11-O13 | 122.5 |

## C=C[C@@H](CF)OC/C=C\OC(C)=O

| bond | length (Å) |
| --- | --- |
| C1=C2 | 1.331 |
| C2-C3 | 1.503 |
| C3-C4 | 1.519 |
| C4-F5 | 1.386 |
| C3-O6 | 1.412 |
| O6-C7 | 1.426 |
| C7-C8 | 1.496 |
| C8=C9 | 1.330 |
| C9-O10 | 1.380 |
| O10-C11 | 1.366 |
| C11-C12 | 1.496 |
| C11=O13 | 1.198 |

| angle | value (degrees) |
| --- | --- |
| C1-C2-C3 | 124.2 |
| C2-C3-C4 | 111.5 |
| C2-C3-O6 | 113.1 |
| C4-C3-O6 | 104.9 |
| C3-C4-F5 | 109.3 |
| C3-O6-C7 | 113.0 |
| O6-C7-C8 | 111.5 |
| C7-C8-C9 | 124.8 |
| C8-C9-O10 | 120.0 |
| C9-O10-C11 | 117.1 |
| O10-C11-C12 | 109.9 |
| O10-C11-O13 | 123.6 |
| C12-C11-O13 | 126.5 |

## C=C[C@@H](CF)OC/C=C/S

| bond | length (Å) |
| --- | --- |
| C1=C2 | 1.331 |
| C2-C3 | 1.500 |
| C3-C4 | 1.509 |
| C4-F5 | 1.383 |
| C3-O6 | 1.418 |
| O6-C7 | 1.422 |
| C7-C8 | 1.496 |
| C8=C9 | 1.334 |
| C9-S10 | 1.751 |

| angle | value (degrees) |
| --- | --- |
| C1-C2-C3 | 123.6 |
| C2-C3-C4 | 110.5 |
| C2-C3-O6 | 111.1 |
| C4-C3-O6 | 106.5 |
| C3-C4-F5 | 110.2 |
| C3-O6-C7 | 113.7 |
| O6-C7-C8 | 112.3 |
| C7-C8-C9 | 122.4 |
| C8-C9-S10 | 127.6 |

## C=C[C@@H](CF)OC/C=C\S

| bond | length (Å) |
| --- | --- |
| C1=C2 | 1.332 |
| C2-C3 | 1.499 |
| C3-C4 | 1.510 |
| C4-F5 | 1.384 |
| C3-O6 | 1.422 |
| O6-C7 | 1.425 |
| C7-C8 | 1.503 |
| C8=C9 | 1.338 |
| C9-S10 | 1.749 |

| angle | value (degrees) |
| --- | --- |
| C1-C2-C3 | 122.9 |
| C2-C3-C4 | 112.4 |
| C2-C3-O6 | 111.8 |
| C4-C3-O6 | 106.4 |
| C3-C4-F5 | 110.8 |
| C3-O6-C7 | 114.1 |
| O6-C7-C8 | 114.5 |
| C7-C8-C9 | 125.4 |
| C8-C9-S10 | 128.0 |

## C=C[C@@H](CF)OC/C=C/[S@@](C)=O

| bond | length (Å) |
| --- | --- |
| C1=C2 | 1.331 |
| C2-C3 | 1.500 |
| C3-C4 | 1.511 |
| C4-F5 | 1.384 |
| C3-O6 | 1.417 |
| O6-C7 | 1.409 |
| C7-C8 | 1.489 |
| C8=C9 | 1.328 |
| C9-S10 | 1.772 |
| S10-C11 | 1.799 |
| S10=O12 | 1.482 |

| angle | value (degrees) |
| --- | --- |
| C1-C2-C3 | 123.3 |
| C2-C3-C4 | 112.0 |
| C2-C3-O6 | 111.9 |
| C4-C3-O6 | 106.7 |
| C3-C4-F5 | 110.5 |
| C3-O6-C7 | 113.0 |
| O6-C7-C8 | 109.9 |
| C7-C8-C9 | 124.1 |
| C8-C9-S10 | 118.9 |
| C9-S10-C11 | 95.9 |
| C9-S10-O12 | 107.4 |
| C11-S10-O12 | 106.7 |

## C=C[C@@H](CF)OC/C=C\[S@@](C)=O

| bond | length (Å) |
| --- | --- |
| C1=C2 | 1.331 |
| C2-C3 | 1.499 |
| C3-C4 | 1.509 |
| C4-F5 | 1.383 |
| C3-O6 | 1.420 |
| O6-C7 | 1.421 |
| C7-C8 | 1.499 |
| C8=C9 | 1.334 |
| C9-S10 | 1.777 |
| S10-C11 | 1.798 |
| S10=O12 | 1.481 |

| angle | value (degrees) |
| --- | --- |
| C1-C2-C3 | 123.9 |
| C2-C3-C4 | 111.0 |
| C2-C3-O6 | 110.4 |
| C4-C3-O6 | 106.8 |
| C3-C4-F5 | 110.0 |
| C3-O6-C7 | 112.9 |
| O6-C7-C8 | 110.2 |
| C7-C8-C9 | 126.9 |
| C8-C9-S10 | 123.9 |
| C9-S10-C11 | 95.0 |
| C9-S10-O12 | 106.9 |
| C11-S10-O12 | 106.1 |